Computed interaction energies (gas phase, molecules kept rigid in the shapes that they have in contact, zero with the same shapes far apart, ±0.004 eV)

O/C=C/O and CSC (dimethyl sulfide), H···S

distance (Å): energy (eV)
- 1.90: -0.115
- 2.10: -0.266
- 2.30: -0.300
- 2.50: -0.281
- 2.70: -0.244
- 3.00: -0.184
- 3.30: -0.134
- 3.80: -0.079
- 4.30: -0.048
- 5.30: -0.020
- 6.30: -0.010
- 8.30: -0.003

C[P@@H]CC(C)=O and Fc1ccccc1 (fluorobenzene), P···C

- 3.67: -0.107
- 3.87: -0.174
- 4.07: -0.189
- 4.27: -0.180
- 4.47: -0.160
- 4.77: -0.126
- 5.07: -0.096
- 5.57: -0.059
- 6.07: -0.036
- 7.07: -0.016
- 8.07: -0.008
- 10.07: -0.003

C/C(N)=N/O and FC(F)F (fluoroform), N···C

- 2.79: -0.063
- 2.99: -0.209
- 3.19: -0.240
- 3.39: -0.225
- 3.59: -0.194
- 3.89: -0.146
- 4.19: -0.107
- 4.69: -0.064
- 5.19: -0.040
- 6.19: -0.018
- 7.19: -0.009
- 9.19: -0.004

[C-]#N (cyanide) and FC(F)F (fluoroform), N···H

- 1.58: -0.454
- 1.78: -0.653
- 1.98: -0.699
- 2.18: -0.673
- 2.38: -0.619
- 2.68: -0.525
- 2.98: -0.440
- 3.48: -0.331
- 3.98: -0.256
- 4.98: -0.165
- 5.98: -0.113
- 7.98: -0.065

C[NH3+] (methylammonium) and CC=O (acetaldehyde), H···O

- 1.27: -0.506
- 1.47: -0.904
- 1.67: -0.987
- 1.87: -0.943
- 2.07: -0.852
- 2.37: -0.706
- 2.67: -0.583
- 3.17: -0.434
- 3.67: -0.337
- 4.67: -0.221
- 5.67: -0.157
- 7.67: -0.090

CCO (ethanol) and CCl (chloromethane), H···Cl

- 2.11: -0.076
- 2.31: -0.164
- 2.51: -0.183
- 2.71: -0.172
- 2.91: -0.150
- 3.21: -0.115
- 3.51: -0.085
- 4.01: -0.051
- 4.51: -0.032
- 5.51: -0.014
- 6.51: -0.007
- 8.51: -0.003